Deprotonation enthalpies of COC(=O)CC(C)OC(=O)Cc1ccco1, calculated (isolated molecules, 298.15 K, ±0.6 kcal/mol):

| ion formed | atom | deprotonation enthalpy (kcal/mol) |
| --- | --- | --- |
| COC(=O)CC(C)OC(=O)[CH-]c1ccco1 | C | 349.5 |
| COC(=O)[CH-]C(C)OC(=O)Cc1ccco1 | C | 358.6 |